Bonds broken and formed (calculated, isolated molecules, 298.15 K, bond dissociation enthalpies in kcal/mol, machine-learned potential, ±0.6 kcal/mol)

CCNc1cccc([N+](=O)[O-])c1 + Br (hydrogen bromide) → O=[N+]([O-])c1cccc(Br)c1 + CCN (ethylamine): ΔH 8.7 kcal/mol
  broken: C-N in CCNc1cccc([N+](=O)[O-])c1 102.4, Br-H in Br (hydrogen bromide) 87.2
  formed: C-Br in O=[N+]([O-])c1cccc(Br)c1 81.4, N-H in CCN (ethylamine) 99.5